**Molecules in contact (computed, gas phase, best geometry found, against the relaxed molecules far apart, machine-learned potential, ±0.004 eV)**

pair                           interaction energy (eV)  closest contact
CN(C)[C@@H](O)S with CNC(C)=O  -0.398                   H···O 1.78 Å